Calculated positions (Å) and forces (meV/Å, ±9), one bond to hydrogen stretched or pressed. Atoms in the order of the SMILES, hydrogens last

molecule	bond	relaxed length (Å)	length (Å)	force on H, away from its neighbour (meV/Å)	energy above the relaxed shape (meV)
CSC(=N)C[N+](=O)[O-]	C1–H11	1.087	1.304	-4052	538
CO[C@H]1C=C(c2ccc([N+](=O)[O-])cc2)C1	C15–H26	1.090	1.308	-3910	524
CC(C)(C)C[C@H](O)C(=O)O	O10–H24	0.966	0.849	8811	446
O=C(C[SiH3])SC[C@H]1CO1	Si4–H14	1.473	1.356	2844	152

**CSC(=N)C[N+](=O)[O-]**

14
positions, forces
C 1.471 -0.931 2.055 316 -2564 2395
S -0.042 -1.291 1.161 1 -120 100
C -0.053 0.061 0.049 25 20 0
N 0.899 0.896 -0.005 4 15 -9
C -1.346 0.085 -0.756 15 -15 7
N -1.106 0.637 -2.115 12 37 -31
O -0.867 1.837 -2.184 -13 -44 7
O -1.138 -0.135 -3.057 1 10 17
H 1.396 0.040 2.535 7 -97 159
H 2.313 -0.934 1.372 48 -156 104
H 1.601 -1.873 2.948 -407 2924 -2775
H 0.711 1.625 -0.693 5 -10 19
H -2.066 0.740 -0.273 -7 9 5
H -1.751 -0.912 -0.888 -8 -7 3

**CO[C@H]1C=C(c2ccc([N+](=O)[O-])cc2)C1**

26
positions, forces
C -3.866 0.309 -2.777 53 22 -18
O -3.276 -0.509 -1.790 -34 -11 33
C -2.640 0.253 -0.802 46 -86 -214
C -1.932 -0.566 0.242 15 25 -37
C -0.730 -0.014 -0.014 53 0 -196
C 0.598 -0.134 0.567 41 12 5
C 1.656 0.610 0.037 -13 -11 -12
C 2.935 0.505 0.566 7 -5 15
C 3.139 -0.357 1.630 -10 0 -3
N 4.488 -0.480 2.192 38 -40 42
O 5.374 0.199 1.693 -16 1 1
O 4.646 -1.256 3.124 -19 35 -35
C 2.112 -1.111 2.184 -22 19 -21
C 0.841 -0.991 1.648 13 -16 9
C -1.232 0.844 -1.161 1033 -1129 -2956
H -3.117 0.933 -3.276 -19 -24 22
H -4.631 0.959 -2.342 -18 13 7
H -4.325 -0.348 -3.508 -11 -8 -4
H -3.328 1.006 -0.400 -7 31 -6
H -2.292 -1.306 0.941 -3 23 25
H 1.474 1.271 -0.799 -5 0 -5
H 3.764 1.070 0.170 -5 1 -3
H 2.320 -1.768 3.013 1 -5 8
H 0.028 -1.568 2.065 5 4 -3
H -1.113 1.922 -1.056 80 -31 -182
H -0.825 0.460 -2.343 -1204 1179 3528

**CC(C)(C)C[C@H](O)C(=O)O**

24
positions, forces
C -0.632 1.645 -1.072 -30 4 18
C 0.410 0.992 -0.167 9 -2 6
C 0.889 2.021 0.857 3 12 -7
C 1.603 0.539 -1.005 -2 -18 -20
C -0.172 -0.188 0.630 3 5 -8
C -0.653 -1.391 -0.181 -30 -51 19
O -1.821 -1.111 -0.913 26 24 -7
C -0.931 -2.557 0.742 -20 231 -203
O -2.024 -3.042 0.887 70 -26 40
O 0.162 -2.998 1.380 2361 6555 -5020
H -0.201 2.526 -1.551 5 4 -5
H -0.981 0.964 -1.844 1 -6 -2
H -1.502 1.964 -0.495 12 -3 -7
H 1.663 1.602 1.503 -5 1 3
H 0.063 2.354 1.487 7 -1 2
H 1.304 2.896 0.355 -3 -6 1
H 2.344 0.024 -0.391 3 1 2
H 1.300 -0.131 -1.811 7 15 15
H 2.087 1.402 -1.464 -7 -6 1
H 0.600 -0.537 1.320 -5 5 -5
H -1.017 0.164 1.228 -1 3 9
H 0.137 -1.714 -0.865 -7 3 10
H -2.505 -1.697 -0.567 -14 -12 -2
H -0.086 -3.645 1.871 -2384 -6734 5162

**O=C(C[SiH3])SC[C@H]1CO1**

19
positions, forces
O 0.539 0.037 -1.518 4 6 17
C 0.986 0.598 -0.546 -3 26 -13
C 1.164 2.083 -0.449 14 -30 66
Si -0.497 2.923 -0.136 1624 346 2171
S 1.458 -0.253 0.944 -6 -3 -5
C 0.914 -1.923 0.528 19 14 -33
C -0.533 -2.136 0.859 -29 -8 -33
C -1.562 -2.034 -0.172 20 -13 21
O -1.113 -3.313 0.301 4 4 7
H 1.560 2.447 -1.397 10 5 -26
H 1.854 2.343 0.354 10 -8 -8
H -1.126 2.327 1.057 18 3 37
H -0.258 4.359 0.091 13 16 22
H -1.302 2.751 -1.213 -1689 -361 -2260
H 1.545 -2.597 1.104 9 -15 15
H 1.093 -2.083 -0.533 -7 2 9
H -0.814 -1.945 1.889 -5 2 21
H -2.575 -1.781 0.112 -15 4 4
H -1.262 -1.789 -1.181 7 8 -14